# Reaction enthalpies from bond strengths (computed, gas phase, 298.15 K, bond dissociation enthalpies in kcal/mol, from a machine-learned potential, ±0.5 kcal/mol)

C#CC1=CC1 + chloromethane (CCl) -> C#CC1=CC1C + hydrogen chloride (Cl)
Broken: C-H in C#CC1=CC1 99.4, C-Cl in chloromethane (CCl) 83.6
Formed: C-C in C#CC1=CC1C 89.9, H-Cl in hydrogen chloride (Cl) 103.0
ΔH = 183.0 - 192.9 = -9.9 kcal/mol

C#CC1=CC1CC(=O)O + chlorine (ClCl) -> O=C(O)CC1C=C1Cl + chloroacetylene (C#CCl)
Broken: C-C in C#CC1=CC1CC(=O)O 136.3, Cl-Cl in chlorine (ClCl) 57.8
Formed: C-Cl in O=C(O)CC1C=C1Cl 91.0, C-Cl in chloroacetylene (C#CCl) 109.6
ΔH = 194.1 - 200.6 = -6.5 kcal/mol